**Computed geometry and vibrations (isolated molecules, Å, at the energy minimum)**

C[C@H]1C[C@@H](NO)[C@H]1C(F)F, C6H11F2NO:

Harmonic vibrations (cm^-1): 83, 106, 118, 177, 195, 224, 249, 311, 316, 339, 393, 431, 512, 596, 635, 733, 774, 839, 908, 925, 942, 985, 1013, 1052, 1056, 1094, 1115, 1150, 1164, 1200, 1223, 1259, 1268, 1283, 1292, 1332, 1364, 1376, 1394, 1417, 1423, 1439, 1497, 1503, 1508, 1512, 3042, 3056, 3066, 3087, 3096, 3113, 3117, 3133, 3138, 3494, 3842
Zero-point energy: 4.768 eV
Entropy at 298.15 K (vibrations below 60 cm^-1 counted as 60): 411.1 J/(mol K)
Rotational constants (GHz): 1.787, 1.162, 0.862

21
C[C@H]1C[C@@H](NO)[C@H]1C(F)F
H 0.9385 2.3504 1.6797
N -0.6880 -1.6508 -1.4029
H -0.5923 -3.5478 -1.3446
C -0.4799 0.9827 0.7896
C -0.9404 -0.8661 -0.2178
C 0.2141 -0.4097 0.7269
O -0.0300 -2.8629 -0.9782
H 0.9751 2.3269 -0.0807
H -1.7076 -1.3717 0.3654
C 1.5827 -0.4729 0.1160
H -0.3556 3.1222 0.7618
H 0.0219 -1.1790 -1.9535
H -2.3459 0.8717 -0.5036
H -0.7981 0.9739 -1.3725
F 1.6315 0.1868 -1.0875
H 1.9184 -1.4923 -0.0651
H -1.1432 0.9724 1.6557
F 2.4917 0.1374 0.9246
C 0.3212 2.2676 0.7863
C -1.2922 0.6075 -0.4721
H 0.2781 -0.9463 1.6723

F[C@H]1COOO1, C2H3FO3:

Harmonic vibrations (cm^-1): 137, 354, 430, 561, 656, 723, 782, 885, 903, 1044, 1064, 1077, 1129, 1251, 1326, 1349, 1391, 1500, 3081, 3137, 3164
Zero-point energy: 1.608 eV
Entropy at 298.15 K (vibrations below 60 cm^-1 counted as 60): 302.8 J/(mol K)
Rotational constants (GHz): 6.893, 3.656, 2.871

9
F[C@H]1COOO1
C 0.0435 -0.8088 0.0885
F -0.2543 -1.1921 1.3702
O 1.3960 -0.5991 -0.0832
H -1.3017 0.5529 -1.0157
O 0.4929 1.3729 -0.5663
C -0.6015 0.5596 -0.1861
H -0.2426 -1.6198 -0.5753
H -1.0664 0.9129 0.7327
O 1.5342 0.8215 0.2353

NC[C@H](Br)CBr, C3H7Br2N:

Harmonic vibrations (cm^-1): 74, 140, 175, 193, 234, 267, 325, 551, 612, 685, 833, 865, 924, 988, 1068, 1133, 1164, 1193, 1219, 1276, 1332, 1392, 1425, 1472, 1503, 1656, 3018, 3084, 3124, 3128, 3202, 3518, 3609
Zero-point energy: 2.813 eV
Entropy at 298.15 K (vibrations below 60 cm^-1 counted as 60): 379.8 J/(mol K)
Rotational constants (GHz): 2.869, 0.577, 0.505

13
NC[C@H](Br)CBr
H -1.3022 -0.5926 1.1880
N 1.3808 -0.3223 -0.8686
Br -0.3056 2.1901 1.6439
H -1.9859 1.4908 -0.0360
H -0.3495 1.5599 -0.7608
H 2.3772 -0.4264 -0.7454
C -0.9441 1.2178 0.0778
H 1.1088 -0.9007 -1.6523
H 0.6781 -1.8119 0.5147
C -0.7705 -0.2642 0.2996
C 0.6721 -0.7335 0.3333
Br -1.7014 -1.1581 -1.1846
H 1.1420 -0.2489 1.1904

CC(=O)CCC(O)(O)c1ccc(C#N)cc1, C12H13NO3:

Harmonic vibrations (cm^-1): 24, 40, 50, 61, 110, 120, 140, 165, 207, 246, 258, 269, 312, 345, 383, 410, 417, 450, 483, 502, 536, 548, 558, 584, 621, 654, 695, 731, 740, 773, 792, 856, 861, 868, 919, 949, 986, 1000, 1001, 1021, 1041, 1076, 1114, 1118, 1138, 1194, 1206, 1218, 1234, 1246, 1297, 1318, 1333, 1355, 1390, 1395, 1420, 1432, 1448, 1473, 1477, 1487, 1490, 1544, 1612, 1659, 1761, 2279, 3040, 3048, 3059, 3082, 3109, 3119, 3168, 3196, 3204, 3211, 3226, 3581, 3814
Zero-point energy: 6.280 eV
Entropy at 298.15 K (vibrations below 60 cm^-1 counted as 60): 522.6 J/(mol K)
Rotational constants (GHz): 1.877, 0.214, 0.206

29
CC(=O)CCC(O)(O)c1ccc(C#N)cc1
C 2.3552 -0.1552 -0.5755
C 1.8189 -2.8318 -1.1346
H 0.0013 0.6936 1.6014
C -0.6929 0.2105 0.9130
C -3.6426 2.6841 1.6810
O 0.3576 1.6585 -0.7524
C 3.1381 -2.3927 -1.0008
C 0.7786 -1.9283 -0.9860
N 5.0907 -4.0773 -1.2699
H -0.2356 2.2861 -0.3046
C -2.1170 0.7127 1.1266
C 1.0376 -0.5860 -0.7063
C -2.3302 2.2040 1.1275
H -3.7768 3.7387 1.4643
H -4.4654 2.1024 1.2671
H -2.4994 0.3284 2.0752
H -0.8743 0.2785 -2.2726
H -2.7739 0.3070 0.3533
O -1.1853 0.0593 -1.3894
H -0.2443 -2.2585 -1.0984
H 1.6204 -3.8701 -1.3562
C 4.2192 -3.3234 -1.1517
C 3.4051 -1.0525 -0.7227
O -1.5034 2.9922 0.7077
H -3.6501 2.5302 2.7608
H 2.5508 0.8861 -0.3718
C -0.1234 0.3775 -0.5049
H 4.4286 -0.7203 -0.6283
H -0.6875 -0.8538 1.1478

C=COCC(=C)C(F)F, C6H8F2O:

Harmonic vibrations (cm^-1): 48, 64, 82, 152, 213, 250, 275, 338, 448, 509, 530, 596, 696, 714, 734, 837, 911, 968, 972, 987, 1003, 1032, 1052, 1104, 1146, 1240, 1260, 1307, 1352, 1390, 1399, 1439, 1448, 1464, 1515, 1681, 1723, 3024, 3075, 3115, 3163, 3183, 3212, 3261, 3277
Zero-point energy: 3.607 eV
Entropy at 298.15 K (vibrations below 60 cm^-1 counted as 60): 403.2 J/(mol K)
Rotational constants (GHz): 3.246, 0.865, 0.767

17
C=COCC(=C)C(F)F
C 2.1373 0.7866 0.4248
F -1.9300 -2.7918 0.0010
H -2.5044 -1.3876 -1.8088
H -0.1762 1.2711 -0.7791
O 1.1775 -0.0795 0.0162
C -0.1393 0.4522 -0.0577
H 3.0968 0.2923 0.4606
F -1.3411 -1.5121 1.6754
C 1.9885 2.0721 0.7445
C -1.8395 -0.5795 -1.5464
H 1.0430 2.5889 0.7168
C -1.0198 -1.8708 0.3981
H -1.8351 0.3017 -2.1717
H -0.4268 0.8344 0.9257
C -1.0497 -0.6556 -0.4794
H 2.8611 2.6254 1.0509
H -0.0424 -2.3478 0.4291